# Bond lengths and angles (calculated, isolated molecules, atoms numbered as in the SMILES, hydrogens last)

## NC(=O)[C@]1([C@H](Cl)Cc2snnc2C[C@@H]2CO2)CCC[C@H](NO)CC1

bond: length (Å)
- N1-C2: 1.354
- C2=O3: 1.221
- C2-C4: 1.541
- C4-C5: 1.550
- C5-Cl6: 1.800
- C5-C7: 1.531
- C7-C8: 1.501
- C8:S9: 1.701
- S9:N10: 1.670
- N10:N11: 1.286
- N11:C12: 1.372
- C12-C13: 1.503
- C13-C14: 1.499
- C14-C15: 1.459
- C15-O16: 1.434
- C4-C17: 1.542
- C17-C18: 1.531
- C18-C19: 1.528
- C19-C20: 1.526
- C20-N21: 1.463
- N21-O22: 1.439
- C20-C23: 1.530
- C23-C24: 1.532
- C24-C4: 1.534
- C12:C8: 1.378
- O16-C14: 1.440

angle: value (degrees)
- N1-C2-O3: 121.6
- N1-C2-C4: 118.4
- O3-C2-C4: 120.1
- C2-C4-C5: 103.1
- C2-C4-C17: 106.0
- C2-C4-C24: 114.6
- C5-C4-C17: 108.7
- C5-C4-C24: 110.3
- C17-C4-C24: 113.5
- C4-C5-Cl6: 110.7
- C4-C5-C7: 114.0
- Cl6-C5-C7: 108.9
- C5-C7-C8: 114.1
- C7-C8-S9: 122.9

## CP(C)CC(=O)C(=O)CS

bond: length (Å)
- C1-P2: 1.832
- P2-C3: 1.838
- P2-C4: 1.871
- C4-C5: 1.486
- C5=O6: 1.216
- C5-C7: 1.540
- C7=O8: 1.209
- C7-C9: 1.505
- C9-S10: 1.818

angle: value (degrees)
- C1-P2-C3: 99.2
- C1-P2-C4: 100.3
- C3-P2-C4: 102.1
- P2-C4-C5: 113.2
- C4-C5-O6: 124.4
- C4-C5-C7: 117.0
- O6-C5-C7: 118.5
- C5-C7-O8: 120.4
- C5-C7-C9: 116.1
- O8-C7-C9: 123.5
- C7-C9-S10: 109.3

## CO[C@H]1C[C@H]([Si](C)(C)C)C[C@H]2CCCC[C@H]21

bond: length (Å)
- C1-O2: 1.408
- O2-C3: 1.422
- C3-C4: 1.527
- C4-C5: 1.531
- C5-Si6: 1.880
- Si6-C7: 1.870
- Si6-C8: 1.872
- Si6-C9: 1.872
- C5-C10: 1.533
- C10-C11: 1.531
- C11-C12: 1.528
- C12-C13: 1.525
- C13-C14: 1.524
- C14-C15: 1.528
- C15-C16: 1.533
- C16-C3: 1.528
- C16-C11: 1.538

angle: value (degrees)
- C1-O2-C3: 113.4
- O2-C3-C4: 111.5
- O2-C3-C16: 109.8
- C4-C3-C16: 110.7
- C3-C4-C5: 111.4
- C4-C5-Si6: 112.3
- C4-C5-C10: 108.8
- Si6-C5-C10: 112.9
- C5-Si6-C7: 109.8
- C5-Si6-C8: 109.2
- C5-Si6-C9: 110.1
- C7-Si6-C8: 109.1
- C7-Si6-C9: 109.5
- C8-Si6-C9: 109.1

## CO[C@H]1C[C@H]([Si](C)(C)C)C[C@H]2CCCC[C@@H]21

bond: length (Å)
- C1-O2: 1.408
- O2-C3: 1.424
- C3-C4: 1.532
- C4-C5: 1.529
- C5-Si6: 1.878
- Si6-C7: 1.871
- Si6-C8: 1.870
- Si6-C9: 1.872
- C5-C10: 1.541
- C10-C11: 1.540
- C11-C12: 1.527
- C12-C13: 1.523
- C13-C14: 1.524
- C14-C15: 1.523
- C15-C16: 1.526
- C16-C3: 1.530
- C16-C11: 1.528

angle: value (degrees)
- C1-O2-C3: 113.2
- O2-C3-C4: 111.5
- O2-C3-C16: 106.2
- C4-C3-C16: 112.5
- C3-C4-C5: 110.7
- C4-C5-Si6: 113.5
- C4-C5-C10: 108.9
- Si6-C5-C10: 112.5
- C5-Si6-C7: 109.5
- C5-Si6-C8: 109.3
- C5-Si6-C9: 109.9
- C7-Si6-C8: 109.5
- C7-Si6-C9: 109.1
- C8-Si6-C9: 109.5

## CO[C@H]1C[C@@H]([Si](C)(C)C)C[C@H]2CCCC[C@H]21

bond: length (Å)
- C1-O2: 1.408
- O2-C3: 1.419
- C3-C4: 1.518
- C4-C5: 1.533
- C5-Si6: 1.882
- Si6-C7: 1.871
- Si6-C8: 1.870
- Si6-C9: 1.871
- C5-C10: 1.533
- C10-C11: 1.530
- C11-C12: 1.530
- C12-C13: 1.526
- C13-C14: 1.525
- C14-C15: 1.525
- C15-C16: 1.528
- C16-C3: 1.531
- C16-C11: 1.537

angle: value (degrees)
- C1-O2-C3: 113.7
- O2-C3-C4: 106.6
- O2-C3-C16: 113.1
- C4-C3-C16: 112.4
- C3-C4-C5: 111.7
- C4-C5-Si6: 112.1
- C4-C5-C10: 110.0
- Si6-C5-C10: 112.8
- C5-Si6-C7: 109.4
- C5-Si6-C8: 109.4
- C5-Si6-C9: 110.0
- C7-Si6-C8: 109.4
- C7-Si6-C9: 109.3
- C8-Si6-C9: 109.3

## C[Si](C)(C)[C@H]1CC[C@H]2CN(C(F)(F)F)CC[C@H]2C1

bond: length (Å)
- C1-Si2: 1.870
- Si2-C3: 1.871
- Si2-C4: 1.872
- Si2-C5: 1.884
- C5-C6: 1.534
- C6-C7: 1.527
- C7-C8: 1.528
- C8-C9: 1.530
- C9-N10: 1.466
- N10-C11: 1.390
- C11-F12: 1.335
- C11-F13: 1.336
- C11-F14: 1.364
- N10-C15: 1.466
- C15-C16: 1.526
- C16-C17: 1.530
- C17-C18: 1.531
- C18-C5: 1.533
- C17-C8: 1.536

angle: value (degrees)
- C1-Si2-C3: 109.3
- C1-Si2-C4: 109.5
- C1-Si2-C5: 109.3
- C3-Si2-C4: 109.4
- C3-Si2-C5: 109.3
- C4-Si2-C5: 110.0
- Si2-C5-C6: 112.6
- Si2-C5-C18: 112.8
- C6-C5-C18: 109.8
- C5-C6-C7: 111.6
- C6-C7-C8: 113.1
- C7-C8-C9: 111.4
- C7-C8-C17: 111.2
- C9-C8-C17: 111.0